**Reaction enthalpies from bond strengths (computed, isolated molecules, 298.15 K, bond dissociation enthalpies in kcal/mol, ±0.5 kcal/mol)**

CC(=O)c1ccc(N)cc1 + hydrogen chloride (Cl) → Nc1ccc(C(=O)Cl)cc1 + methane (C)
Broken: C-C in CC(=O)c1ccc(N)cc1 84.3, Cl-H in hydrogen chloride (Cl) 103.0
Formed: C-Cl in Nc1ccc(C(=O)Cl)cc1 84.4, C-H in methane (C) 104.7
ΔH = 187.3 - 189.1 = -1.8 kcal/mol